**Calculated enthalpies of homolysis (isolated molecules, 298.15 K, ±0.4 kcal/mol)**

FC(F)C(Cl)Cl

{"bond": "C-F", "radicals_formed": "[F] + F[CH]C(Cl)Cl", "enthalpy_of_homolysis_kcal_per_mol": 118.2}
{"bond": "C-H", "radicals_formed": "F[C](F)C(Cl)Cl + [H]", "enthalpy_of_homolysis_kcal_per_mol": 102.4}
{"bond": "C-H", "radicals_formed": "FC(F)[C](Cl)Cl + [H]", "enthalpy_of_homolysis_kcal_per_mol": 95.8}
{"bond": "C-C", "radicals_formed": "F[CH]F + Cl[CH]Cl", "enthalpy_of_homolysis_kcal_per_mol": 87.3}
{"bond": "C-Cl", "radicals_formed": "FC(F)[CH]Cl + [Cl]", "enthalpy_of_homolysis_kcal_per_mol": 78.0}

O=CC(Cl)Cl

{"bond": "C-H", "radicals_formed": "O=[C]C(Cl)Cl + [H]", "enthalpy_of_homolysis_kcal_per_mol": 92.8}
{"bond": "C-H", "radicals_formed": "O=C[C](Cl)Cl + [H]", "enthalpy_of_homolysis_kcal_per_mol": 85.8}
{"bond": "C-C", "radicals_formed": "[CH]=O + Cl[CH]Cl", "enthalpy_of_homolysis_kcal_per_mol": 76.4}
{"bond": "C-Cl", "radicals_formed": "O=C[CH]Cl + [Cl]", "enthalpy_of_homolysis_kcal_per_mol": 68.6}

O=[N+]([O-])C(Cl)Cl

{"bond": "C-H", "radicals_formed": "O=[N+]([O-])[C](Cl)Cl + [H]", "enthalpy_of_homolysis_kcal_per_mol": 92.3}
{"bond": "C-Cl", "radicals_formed": "O=[N+]([O-])[CH]Cl + [Cl]", "enthalpy_of_homolysis_kcal_per_mol": 71.2}
{"bond": "C-N", "radicals_formed": "O=[N+][O-] + Cl[CH]Cl", "enthalpy_of_homolysis_kcal_per_mol": 46.8}

SC(Cl)Cl

{"bond": "C-H", "radicals_formed": "S[C](Cl)Cl + [H]", "enthalpy_of_homolysis_kcal_per_mol": 90.8}
{"bond": "S-H", "radicals_formed": "[S]C(Cl)Cl + [H]", "enthalpy_of_homolysis_kcal_per_mol": 88.4}
{"bond": "C-Cl", "radicals_formed": "S[CH]Cl + [Cl]", "enthalpy_of_homolysis_kcal_per_mol": 72.0}
{"bond": "C-S", "radicals_formed": "[SH] + Cl[CH]Cl", "enthalpy_of_homolysis_kcal_per_mol": 66.9}

C#CC(=C=O)CC=C

{"bond": "C-C", "radicals_formed": "[C]#C + C=CC[C]=C=O", "enthalpy_of_homolysis_kcal_per_mol": 126.3}
{"bond": "C-H", "radicals_formed": "[C]#CC(=C=O)CC=C + [H]", "enthalpy_of_homolysis_kcal_per_mol": 121.8}
{"bond": "C-H", "radicals_formed": "[CH]=CCC(=C=O)C#C + [H]", "enthalpy_of_homolysis_kcal_per_mol": 111.3}
{"bond": "C-H", "radicals_formed": "C#CC(=C=O)C[C]=C + [H]", "enthalpy_of_homolysis_kcal_per_mol": 108.1}
{"bond": "C-C", "radicals_formed": "C#CC([CH2])=C=O + [CH]=C", "enthalpy_of_homolysis_kcal_per_mol": 90.9}
{"bond": "C-H", "radicals_formed": "C#CC(=C=O)[CH]C=C + [H]", "enthalpy_of_homolysis_kcal_per_mol": 78.8}
{"bond": "C-C", "radicals_formed": "C#C[C]=C=O + [CH2]C=C", "enthalpy_of_homolysis_kcal_per_mol": 67.3}

C#CC(=C=O)CCO

{"bond": "C-C", "radicals_formed": "[C]#C + O=C=[C]CCO", "enthalpy_of_homolysis_kcal_per_mol": 126.1}
{"bond": "C-H", "radicals_formed": "[C]#CC(=C=O)CCO + [H]", "enthalpy_of_homolysis_kcal_per_mol": 119.8}
{"bond": "O-H", "radicals_formed": "C#CC(=C=O)CC[O] + [H]", "enthalpy_of_homolysis_kcal_per_mol": 105.4}
{"bond": "C-H", "radicals_formed": "C#CC(=C=O)C[CH]O + [H]", "enthalpy_of_homolysis_kcal_per_mol": 95.2}
{"bond": "C-O", "radicals_formed": "C#CC(=C=O)C[CH2] + [OH]", "enthalpy_of_homolysis_kcal_per_mol": 95.1}
{"bond": "C-H", "radicals_formed": "C#CC(=C=O)[CH]CO + [H]", "enthalpy_of_homolysis_kcal_per_mol": 91.5}
{"bond": "C-C", "radicals_formed": "C#C[C]=C=O + [CH2]CO", "enthalpy_of_homolysis_kcal_per_mol": 82.9}
{"bond": "C-C", "radicals_formed": "C#CC([CH2])=C=O + [CH2]O", "enthalpy_of_homolysis_kcal_per_mol": 77.9}